Heats of reaction, calculated (isolated molecules, 298.15 K, from a machine-learned potential, ±2 kJ/mol)

reaction: type | heat of reaction (kJ/mol)
- acetylene, C#C + C#CCCCCC ⇌ C#CCCCCC#C + methane, C: reverse of the exchange of groups with methane | -31.8
- C#CCCCCC=C ⇌ C#CCCCCC#C + hydrogen, [H][H]: reverse of the hydrogenation of the C#C bond to C=C | 165.4